**Geometry, computed (isolated molecules, Å, at the energy minimum)**

**CC[P@@](C)[C@@H]1CNC[C@H](S(N)(=O)=O)[C@@H]1CNc1ccccc1, C15H26N3O2PS**

48
CC[P@@](C)[C@@H]1CNC[C@H](S(N)(=O)=O)[C@@H]1CNc1ccccc1
C -1.65 -0.72 4.75
C -0.79 -0.11 3.65
P -1.72 0.09 2.06
C -2.80 1.50 2.52
C -0.43 1.00 1.07
C -1.03 1.54 -0.23
N -0.02 2.30 -0.96
C 1.12 1.48 -1.33
C 1.77 1.03 -0.03
S 3.37 0.29 -0.25
N 4.27 1.57 -0.76
O 3.35 -0.64 -1.34
O 3.83 -0.10 1.04
C 0.84 0.16 0.83
C 0.59 -1.31 0.37
N -0.54 -1.59 -0.47
C -0.57 -1.67 -1.85
C -1.82 -1.63 -2.50
C -1.90 -1.73 -3.87
C -0.76 -1.87 -4.65
C 0.48 -1.91 -4.01
C 0.58 -1.81 -2.63
H -1.07 -0.87 5.65
H -2.49 -0.07 5.00
H -2.05 -1.68 4.44
H -0.39 0.86 3.96
H 0.06 -0.76 3.45
H -2.22 2.35 2.89
H -3.38 1.82 1.66
H -3.49 1.18 3.29
H -0.13 1.87 1.66
H -1.43 0.71 -0.83
H -1.85 2.21 -0.00
H -0.44 2.69 -1.80
H 1.82 2.09 -1.90
H 0.86 0.60 -1.94
H 1.99 1.93 0.54
H 4.73 1.36 -1.64
H 4.92 1.88 -0.05
H 1.35 0.06 1.79
H 0.45 -1.89 1.28
H 1.49 -1.71 -0.10
H -1.44 -1.47 -0.02
H -2.72 -1.52 -1.90
H -2.88 -1.70 -4.35
H -0.82 -1.95 -5.73
H 1.38 -2.02 -4.59
H 1.56 -1.83 -2.17

Rotational constants (GHz): 0.269, 0.208, 0.145

**CC[P@@](C)[C@@H]1CNC[C@H](S(N)(=O)=O)[C@H]1CNc1ccccc1, C15H26N3O2PS**

48
CC[P@@](C)[C@@H]1CNC[C@H](S(N)(=O)=O)[C@H]1CNc1ccccc1
C 4.51 1.96 1.02
C 3.20 1.59 1.71
P 1.98 0.94 0.49
C 2.56 -0.80 0.34
C 0.45 0.76 1.56
C 0.70 -0.08 2.82
N -0.46 -0.25 3.68
C -1.60 -0.78 2.95
C -1.95 0.08 1.73
S -3.47 -0.53 1.00
N -2.95 -1.82 0.14
O -4.30 -1.06 2.04
O -3.99 0.50 0.15
C -0.76 0.22 0.76
C -1.09 1.11 -0.46
N -1.77 0.40 -1.52
C -1.11 -0.07 -2.65
C 0.28 -0.18 -2.73
C 0.88 -0.72 -3.86
C 0.12 -1.16 -4.94
C -1.27 -1.05 -4.87
C -1.88 -0.52 -3.74
H 4.35 2.71 0.26
H 4.96 1.09 0.54
H 5.23 2.35 1.74
H 2.75 2.48 2.17
H 3.38 0.86 2.51
H 1.81 -1.41 -0.16
H 2.81 -1.26 1.30
H 3.45 -0.80 -0.29
H 0.22 1.78 1.87
H 1.01 -1.09 2.53
H 1.50 0.35 3.41
H -0.71 0.64 4.10
H -1.35 -1.79 2.62
H -2.45 -0.85 3.61
H -2.24 1.08 2.07
H -2.65 -1.55 -0.79
H -3.64 -2.56 0.16
H -0.51 -0.78 0.39
H -0.18 1.57 -0.84
H -1.74 1.93 -0.13
H -2.72 0.69 -1.67
H 0.90 0.17 -1.92
H 1.96 -0.78 -3.90
H 0.59 -1.57 -5.82
H -1.88 -1.38 -5.69
H -2.96 -0.43 -3.70

Rotational constants (GHz): 0.239, 0.225, 0.127

**CC[P@@](C)N(C(=O)N[C@H](CO)c1csnn1)c1occc1P(C)C, C14H22N4O3P2S**

46
CC[P@@](C)N(C(=O)N[C@H](CO)c1csnn1)c1occc1P(C)C
C -3.10 -3.48 -1.16
C -1.93 -2.54 -0.91
P -1.89 -2.03 0.86
C -1.19 -3.53 1.64
N -0.53 -0.93 0.89
C 0.73 -1.20 0.35
O 1.03 -2.30 -0.09
N 1.61 -0.14 0.36
C 2.82 -0.26 -0.42
C 3.94 -0.84 0.43
O 4.23 -0.03 1.55
C 3.18 1.10 -0.96
C 4.27 1.42 -1.73
S 4.21 3.07 -2.05
N 2.79 3.29 -1.19
N 2.39 2.18 -0.68
C -0.81 0.35 1.37
O -0.74 0.52 2.72
C -1.06 1.83 2.96
C -1.33 2.47 1.80
C -1.17 1.50 0.74
P -1.39 1.64 -1.05
C -3.23 1.73 -1.12
C -1.00 3.42 -1.29
H -3.18 -3.72 -2.22
H -2.98 -4.42 -0.62
H -4.05 -3.04 -0.85
H -0.98 -2.99 -1.20
H -2.05 -1.62 -1.49
H -0.31 -3.90 1.12
H -1.97 -4.30 1.63
H -0.95 -3.31 2.68
H 1.22 0.79 0.44
H 2.64 -0.94 -1.25
H 4.86 -0.91 -0.15
H 3.65 -1.85 0.73
H 3.41 0.05 2.05
H 5.05 0.78 -2.09
H -1.05 2.13 3.98
H -1.60 3.51 1.70
H -3.63 2.50 -0.46
H -3.53 1.94 -2.15
H -3.64 0.76 -0.83
H -1.19 3.68 -2.32
H -1.59 4.06 -0.64
H 0.06 3.58 -1.08

Rotational constants (GHz): 0.259, 0.143, 0.120